## Computed geometry and vibrations of CCO[C@H]1[C@H]2C[C@H](OC(=O)[C@H]3CCc4scnc4O3)N[C@H]2S[C@H]1S, C15H20N2O4S3 (isolated molecules, Å, at the energy minimum)

44
C15H20N2O4S3
H 0.4901 -0.4355 -1.0716
C 1.2343 -2.5902 1.5217
C 0.3206 -2.4705 3.8807
H -0.3882 -1.6776 4.1220
S -2.3308 2.9882 -1.6342
H -1.0488 -0.9380 0.5725
H -0.1631 2.6869 -6.1489
C 0.4730 1.4843 1.0928
H 0.7057 2.3598 1.6907
H -0.6389 0.6245 -4.8227
H -0.5346 -3.9967 -0.7517
H -1.0941 -0.2863 -2.7422
H 3.3047 -0.8408 3.2047
O 2.3984 -1.9626 1.8093
C -2.3669 1.1773 -1.8749
C 0.6382 1.6124 -0.4037
O 1.4386 0.4226 1.4756
H 0.0796 -3.3262 4.5114
H 1.2040 2.2998 -5.0945
S -2.8564 0.1827 -0.4598
H 0.0837 3.5934 -4.6506
C 1.7500 -1.9993 4.1622
C 0.2419 -2.8330 2.4311
C -0.9528 0.6685 -2.2213
O 0.8176 0.6171 3.6289
H 1.7825 -1.3989 5.0682
H 1.6800 1.5680 -0.7055
N 1.0302 -3.0077 0.2392
C 1.4266 0.0572 2.7462
C 0.1616 2.6112 -5.1123
S -1.0422 -3.6390 1.6216
H -1.1410 0.8288 2.1817
C -0.1358 -3.5823 0.1605
H 0.2102 2.5563 -0.7267
C 2.2917 -1.1819 2.9954
N -0.8708 1.0740 1.2416
H 2.4108 -2.8564 4.2894
C -0.1750 0.4141 -0.9270
H -3.0707 0.9531 -2.6735
H -1.7429 1.9399 -4.3752
O -0.2194 1.5509 -3.0314
C -0.6964 1.6196 -4.3677
C -1.1649 0.0861 0.2148
H -3.5403 3.0465 -1.0671

Vibrational wavenumbers, cm⁻¹: 19, 28, 32, 54, 61, 66, 89, 95, 108, 118, 145, 174, 193, 209, 213, 238, 247, 258, 262, 288, 310, 329, 348, 354, 398, 416, 426, 460, 485, 505, 512, 543, 566, 596, 611, 621, 652, 672, 687, 712, 724, 769, 777, 783, 807, 810, 825, 827, 852, 863, 865, 886, 913, 916, 931, 949, 973, 984, 999, 1004, 1023, 1062, 1072, 1072, 1105, 1134, 1135, 1152, 1168, 1172, 1179, 1189, 1194, 1213, 1220, 1227, 1251, 1256, 1270, 1289, 1297, 1311, 1314, 1321, 1324, 1349, 1354, 1362, 1364, 1370, 1382, 1394, 1400, 1407, 1415, 1444, 1458, 1460, 1477, 1488, 1492, 1500, 1508, 1527, 1595, 1765, 2708, 2994, 2998, 3039, 3050, 3052, 3062, 3069, 3091, 3092, 3094, 3096, 3108, 3132, 3134, 3137, 3141, 3166, 3233, 3589
Zero-point energy: 218.7 kcal/mol
Entropy at 298.15 K (vibrations below 60 cm^-1 counted as 60): 660.8 J/(mol K)
Rotational constants (GHz): 0.358, 0.126, 0.119